Distorted molecules, calculated positions (Å), displacements from the relaxed shape (Å), forces (meV/Å, ±9) and work on the way back, half of force times distance (meV). Atoms in the order of the SMILES, hydrogens last

# CC(=O)OCOCCC(=O)O

21
positions, displacements, forces, work
C 1.208 -0.110 2.624 -0.056 0.055 -0.023 5406 -2317 2599 245
C 1.550 0.465 1.384 0.004 -0.004 0.060 49 3452 -5676 177
O 1.534 1.654 1.040 -0.089 0.008 -0.065 234 -1587 1793 75
O 1.736 -0.445 0.376 0.032 0.036 0.015 219 -1184 -497 22
C 1.824 0.030 -1.033 0.042 0.013 -0.063 -3250 705 2460 141
O 0.508 0.410 -1.495 -0.022 0.045 -0.041 1289 -2271 383 73
C -0.354 -0.820 -1.677 -0.008 -0.076 -0.066 -933 4024 7655 402
C -1.739 -0.234 -1.552 0.012 -0.036 -0.006 -519 -656 71 -8
C -2.016 0.342 -0.120 0.051 0.034 0.044 -4793 2275 -9526 293
O -1.651 -0.059 0.845 -0.062 0.054 -0.013 4426 -3697 8960 295
O -3.049 1.244 -0.177 -0.058 -0.040 0.008 126 901 1139 17
H 1.360 0.553 3.430 -0.011 -0.022 -0.002 -263 867 697 9
H 0.312 -0.525 2.583 0.072 0.010 -0.043 -4248 -1484 -122 158
H 1.915 -1.038 2.871 -0.015 -0.030 0.055 -1264 1885 -737 39
H 2.258 -0.748 -1.582 0.033 0.053 -0.042 368 -1297 -582 16
H 2.421 0.878 -0.980 0.029 -0.035 0.022 841 1645 -365 21
H -0.233 -1.509 -0.796 -0.042 -0.045 0.013 427 488 -1052 27
H -0.138 -1.177 -2.536 0.026 0.049 0.040 1274 -2793 -5785 168
H -2.508 -1.019 -1.838 -0.035 -0.035 -0.059 652 944 717 49
H -1.824 0.549 -2.270 0.067 -0.056 -0.004 -271 664 -440 27
H -3.200 1.535 0.774 -0.057 -0.001 0.040 233 -561 -1692 40

Sum of the work: 2284 meV. Energy above the relaxed shape: 2207 meV

# O=C(O)[C@@H]1C[C@@H]1/C=C/[SiH3]

19
positions, displacements, forces, work
O 2.083 -0.427 1.261 -0.003 0.024 0.003 2117 -2748 -2019 39
C 1.403 0.360 1.781 0.024 0.001 -0.021 -3004 1564 1946 56
O 1.899 1.451 2.367 0.035 -0.045 0.024 382 988 248 13
C -0.114 0.257 1.960 -0.029 -0.009 -0.005 2080 686 -66 33
C -0.744 -1.077 1.791 -0.015 0.002 -0.014 -194 468 464 1
C -0.924 -0.044 0.737 0.021 0.012 0.001 -1698 339 -122 16
C -0.358 -0.213 -0.591 -0.016 0.012 0.007 1556 -697 -342 18
C -0.889 0.237 -1.734 0.015 0.002 -0.008 431 -490 483 -1
Si -0.132 -0.008 -3.377 -0.002 0.004 0.013 -143 -40 -702 5
H 2.860 1.475 2.198 0.043 -0.005 0.009 -587 -174 68 12
H -0.495 0.978 2.650 0.018 0.009 -0.011 -293 144 219 3
H -1.563 -1.290 2.442 -0.012 0.028 -0.019 -332 -196 126 2
H -0.065 -1.856 1.598 -0.011 0.033 0.030 614 -889 -268 22
H -1.913 0.429 0.766 -0.015 -0.025 0.025 421 -76 -163 4
H 0.606 -0.770 -0.605 0.005 -0.011 0.029 -717 452 -102 6
H -1.814 0.737 -1.635 0.034 -0.031 0.006 -1023 659 -48 28
H 1.125 -0.752 -3.215 0.000 0.017 0.003 82 -51 -19 0
H -1.055 -0.766 -4.297 -0.020 -0.007 -0.009 318 260 298 5
H 0.142 1.317 -3.995 -0.022 0.032 0.039 -12 -196 -1 3

Sum of the work: 265 meV. Energy above the relaxed shape: 262 meV

# OB(O)CO/C=C\CCl

17
positions, displacements, forces, work
O 2.319 -0.127 -1.067 -0.015 0.003 -0.012 350 -126 -59 2
B 2.357 0.444 0.154 0.005 -0.036 0.000 10 1014 582 18
O 3.497 1.031 0.664 -0.004 0.030 0.011 -16 -781 -832 16
C 1.034 0.579 1.040 -0.003 -0.010 0.012 13 1092 -203 7
O -0.047 0.136 0.227 0.004 0.005 0.011 -686 -322 47 2
C -1.238 -0.191 0.854 -0.039 -0.011 -0.005 5151 1480 2493 115
C -2.247 -0.464 0.146 0.055 0.021 -0.025 -6591 -2105 33 204
C -2.338 -0.450 -1.312 -0.009 -0.001 0.000 502 970 -959 3
Cl -1.592 -1.904 -2.046 0.014 0.037 -0.009 64 -244 -109 4
H 1.443 -0.446 -1.299 -0.008 0.002 -0.029 -90 1 115 1
H 4.259 0.871 0.079 0.016 0.000 0.022 -480 178 391 0
H 1.126 -0.041 1.921 0.002 -0.003 0.000 -57 -159 424 0
H 0.843 1.647 1.367 -0.008 0.035 0.004 347 -1092 -241 21
H -1.155 -0.192 1.954 -0.001 0.004 0.014 -371 -103 -665 5
H -3.205 -0.801 0.742 -0.027 -0.003 0.025 1992 707 -1296 44
H -1.745 0.403 -1.700 -0.010 0.032 0.002 -488 -516 62 6
H -3.364 -0.404 -1.691 -0.026 -0.012 0.013 349 8 216 3

Sum of the work: 450 meV. Energy above the relaxed shape: 458 meV